**Computed geometry (isolated molecules, Å, at the energy minimum)**

51
C16H29N4OP
H -2.2890 -2.1075 -1.7807
C 1.8026 2.1523 -1.1092
C -0.5133 0.5928 2.1233
C -2.0553 -1.0427 -1.8519
H 0.0651 0.7473 -3.1366
H 1.0869 2.8696 -0.6948
H 2.0930 2.0091 1.7202
H 0.1102 1.9463 0.7540
C -0.1501 -3.9069 -0.8742
H 2.0783 2.5408 -2.0914
H -3.9460 -0.2460 -1.2462
H -0.8484 1.3342 -1.7442
N -0.1965 0.9817 0.7573
H 3.4676 3.0431 -0.0422
H -2.3555 -0.7237 -2.8546
H 3.6703 1.2581 1.6896
H -2.5634 0.6942 -0.6672
H 3.8027 1.4711 -0.7442
H -0.8508 2.8011 3.8764
H -3.1624 -0.4021 1.0779
N -1.6554 2.3881 3.4404
N -2.8907 2.8754 3.6971
C -3.6492 2.0674 2.9826
C -2.9307 -0.3196 -0.8432
C -0.0988 0.6108 -2.0667
C 1.1721 0.7773 -1.2522
H -1.0195 -3.9286 -0.2175
O -2.9532 -1.0420 0.3801
C 0.0821 -1.1624 -0.3453
C 2.7467 1.3676 1.1194
C 2.2296 -2.6786 -1.6484
H 1.9329 0.1220 -1.6938
N -2.9767 1.1044 2.2978
H 0.3083 0.7533 2.8353
C 2.0938 -0.0039 0.9292
C 3.0419 2.0538 -0.2159
H -0.4765 -3.6516 -1.8835
H 2.6774 -3.6691 -1.7366
H -0.0851 -1.4794 -2.4860
H 3.0377 -1.9675 -1.4803
H 1.7362 -2.4405 -2.5920
C -1.7117 1.3349 2.6087
H -4.7191 2.1716 2.9578
H 2.7950 -0.6605 0.4086
H -0.7488 -0.4706 2.1374
P 1.0824 -2.7194 -0.2080
C -0.5432 -0.8282 -1.7358
H 1.8986 -0.4807 1.8912
C 0.8164 0.1291 0.0947
H 0.2918 -4.9027 -0.8905
H -0.7305 -1.3634 0.3543
SMILES: CP(C)[C@@H]1[C@@H](CCO)C[C@H]2CCCC[C@@]21NCc1ncn[nH]1

54
C16H32N3OPS
H -4.0714 1.3104 3.2158
H 3.6210 -1.1539 -3.7189
C -2.3133 3.3427 3.9051
H -2.1749 2.4716 4.5534
C 0.2800 0.2894 -0.7814
H -5.1951 2.2966 2.2980
C -1.7721 2.0247 1.8352
C -3.2372 2.1122 1.4039
H -1.4675 4.1236 2.0796
H -2.0403 4.2193 4.4944
C 4.7275 -2.3975 -2.5607
C -1.3945 3.2234 2.6928
H -1.5406 2.7593 -0.9372
H -4.4231 3.4706 4.3624
H -1.6475 1.1224 2.4436
C 0.4255 -3.2820 0.3964
H 1.3051 -3.7097 -0.0843
H 1.5543 -2.5213 -3.5961
C -0.9500 0.5861 0.0530
H 2.0184 -0.2866 -2.5132
C 1.7942 -1.1872 -1.9198
S 1.7731 0.3104 0.2841
H -1.8388 0.5477 -0.5994
H 2.3248 -3.2818 -2.2070
H -3.5128 1.2383 0.8094
H -1.2295 -3.1967 -2.9984
C 4.0761 -0.8215 -0.8445
N -0.8190 1.8674 0.7289
H 0.7366 -2.6106 1.1959
H -3.9392 4.3405 2.9148
H -0.3528 3.1227 3.0003
N 3.5780 -2.0959 -3.3595
C -3.7770 3.4204 3.4845
H 5.5809 -1.9018 -3.0302
H -3.3625 2.9962 0.7723
H -1.3928 -4.4625 -1.7883
C 2.5862 -1.0406 -0.6271
H 4.9020 -3.4723 -2.5488
N -0.9113 2.9732 -0.1652
H -1.0735 -0.1833 0.8148
H 4.2565 -0.0567 -1.6079
H 4.5477 -0.4910 0.0799
H 2.5072 -1.9496 -0.0344
H 0.2122 -4.0417 -2.3988
H -0.2623 -0.8845 -2.4904
C -0.7599 -3.6395 -2.1201
C 0.3051 -1.0424 -1.5640
H 0.4006 1.0916 -1.5131
C 2.2641 -2.3576 -2.7833
H 0.0080 3.1390 -0.5509
O 4.6751 -2.0617 -1.1752
C -4.1548 2.2240 2.6187
H -0.1515 -4.0922 0.8432
P -0.6953 -2.4014 -0.7625
SMILES: CP(C)[C@@H]1[C@@H]2CNCOC[C@H]2S[C@@H]1CN(N)C1CCCCC1

26
C8H14F3P
H 0.3838 -0.2639 1.0516
H 0.3492 -0.7501 -2.8115
C 2.1564 0.7463 -0.3931
H -2.9554 -0.7233 1.2929
H -0.1220 1.8307 2.1924
F 2.7926 -0.3140 0.1878
H -1.7512 -0.1867 2.4886
C -0.6670 2.2763 1.3577
H 0.4554 1.1884 -1.5276
H 2.0318 -0.9572 -2.3379
P -1.5559 1.0207 0.3470
H 2.0558 1.5208 0.3672
H 0.0290 2.8352 0.7319
H 1.3734 -2.4015 -0.4632
F -1.7029 -1.4742 -1.1541
C 0.8449 0.3164 -0.9984
H -0.8632 -2.1875 0.5169
H -1.3913 2.9888 1.7518
C -2.4315 0.1402 1.6998
C -0.1453 -0.1560 0.0984
C -0.5782 -1.5589 -0.3250
H -3.1739 0.8094 2.1336
C 1.0149 -0.8777 -1.9602
H 0.2803 -2.9463 -1.7466
C 0.5784 -2.0921 -1.1422
F 2.9917 1.2160 -1.3580
SMILES: CP(C)[C@@H]1[C@@H](C(F)F)CC[C@@H]1F

26
C8H14F3P
H -0.5349 -1.7570 0.1790
C -2.0710 -0.6176 -0.8666
H 2.3576 1.8049 0.8843
F -0.8668 1.8283 -1.6935
C 0.1050 0.3170 -0.1467
H 1.0341 2.6372 1.7287
C -0.5981 -0.9903 -0.5968
C -2.2673 0.7159 -0.1479
H 0.9877 0.5367 -0.7528
H -0.7898 2.2960 0.2531
H -2.4084 0.5616 0.9232
C 1.6579 1.7449 1.7196
H -2.2254 -0.4806 -1.9376
H 2.2232 1.7278 2.6509
C 1.9759 -1.0049 1.4774
F -0.5994 -2.7088 -2.1976
H 1.5731 -1.9967 1.2826
H 0.0443 -0.8863 -2.6755
C 0.0459 -1.5699 -1.8256
H 2.5159 -1.0409 2.4232
H -3.0975 1.3059 -0.5293
F 1.3385 -1.9203 -1.5712
C -0.9390 1.4068 -0.3574
H 2.6696 -0.7451 0.6772
P 0.6250 0.2276 1.6327
H -2.7560 -1.3922 -0.5335
SMILES: CP(C)[C@@H]1[C@@H](F)CC[C@H]1C(F)F

26
C8H14F3P
H -2.5986 1.6093 -1.3115
C -0.0389 -0.2352 -0.2246
H 1.1475 -2.5091 2.5625
H 1.2177 -0.1052 -2.0223
C -1.5493 1.5529 -1.0345
H -1.1245 0.2193 -2.6985
H 3.1985 -1.8899 0.7304
P 1.2164 -0.5729 1.1151
H 0.2457 -2.8362 1.0710
H 3.0430 -0.6374 -0.4979
C -0.6526 1.0432 -2.1603
H -0.3185 1.9807 1.5083
H -0.3767 1.8115 -2.8796
C 0.4583 -2.0842 1.8332
F -1.2325 0.5196 2.5069
H -0.3626 -1.2095 -0.6050
F 1.3039 1.5938 -0.9583
C 0.5498 0.5058 -1.4184
H -0.4617 -1.8235 2.3520
C -1.3128 0.5822 0.1480
H -2.1604 -0.0922 0.2738
H -1.2354 2.5571 -0.7497
C -1.2115 1.3612 1.4348
C 2.4929 -1.3847 0.0712
H 2.0663 -2.1227 -0.6117
F -2.3038 2.1660 1.5650
SMILES: CP(C)[C@@H]1[C@H](F)CC[C@@H]1C(F)F

37
C12H20ClN2PS
H 0.1900 2.3326 1.8022
H -1.8360 -3.4376 0.5360
Cl -2.6572 0.4196 -0.9021
H 1.4671 -2.5083 1.5690
H -0.5135 -2.5317 -1.3656
H 1.8746 2.0457 -5.0395
C -1.1335 -0.5232 -1.1843
C -0.5093 0.3549 3.8436
C 1.7782 0.7830 -2.1201
C -1.4020 -2.0054 -1.0127
H 0.5225 0.7050 3.7729
C -0.0423 -0.0113 -0.2532
H -0.0235 1.0760 -0.2941
H 0.8016 -0.2872 1.6760
H -0.8650 -0.2851 -2.2104
H -1.3197 2.5228 0.8757
C -0.4993 -1.9648 1.3448
H 2.3198 2.5868 -0.9082
C 2.1888 2.7782 -3.0837
H -2.2431 -2.2962 -1.6410
H 0.5005 -3.7381 1.1101
H -2.5676 -1.8603 0.7944
H 1.3961 -0.2236 -4.0707
C 2.1284 2.1440 -1.8702
N 1.8957 1.8568 -4.0560
H 2.4196 3.7972 -3.3359
C -0.1712 -0.4720 1.2056
C -1.6648 -2.3627 0.4435
S 1.5902 -0.5084 -0.9512
N 0.6802 -2.7503 0.9809
H -0.5109 -0.6810 4.1817
H -0.8083 -2.1440 2.3836
C 1.6402 0.6438 -3.4839
H -1.2956 2.8789 2.6009
P -1.4013 0.4996 2.2374
H -1.0332 0.9473 4.5936
C -0.8962 2.2188 1.8308
SMILES: CP(C)[C@@H]1[C@@H](Sc2cc[nH]c2)[C@H](Cl)CC[C@H]1N